Proton affinities of COC(=O)c1nc(N)cc(Br)n1 (calculated, gas phase, 298.15 K, ±0.5 kcal/mol)

| ion formed | atom | proton affinity (kcal/mol) |
| --- | --- | --- |
| COC(=O)c1nc(N)cc(Br)[nH+]1 | N | 226.4 |
| COC(=O)c1nc(Br)cc(N)[nH+]1 | N | 220.8 |
| COC(=[OH+])c1nc(N)cc(Br)n1 | O | 212.2 |
| COC(=O)c1nc([NH3+])cc(Br)n1 | N | 194.0 |